Heats of reaction, computed (gas phase, 298.15 K, ±0.02 to 0.05 eV):

reaction	reaction enthalpy (eV)	ΔG (eV)
N#Cn1nc(CBr)nc1C(Br)CCO + ClCl = N#Cn1nc(C(Cl)Br)nc1C(Br)CCO + Cl	-0.990	-0.955
N#Cn1nc(CBr)nc1C(Br)CCO = C=CC(Br)c1nc(CBr)nn1C#N + O	0.494	-0.001
N#Cn1nc(CBr)nc1C(Br)CCO + O = NC(=O)n1nc(CBr)nc1C(Br)CCO	-1.705	-1.173
N#Cn1nc(CBr)nc1C(Br)CCO + N = N#Cn1nc(CN)nc1C(Br)CCO + Br	0.153	0.157
N#Cn1nc(CBr)nc1C(Br)CCO + ClCl = N#Cn1nc(CBr)nc1C(Br)CC(O)Cl + Cl	-1.436	-1.393
N#Cn1nc(CBr)nc1C(Br)CCO + C = CCC(Br)c1nc(CBr)nn1C#N + CO	0.271	0.177
N#Cn1nc(CBr)nc1C(Br)CCO + Cl = N#Cn1nc(CBr)nc1C(Cl)CCO + Br	0.117	0.112
N#Cn1nc(CBr)nc1C(Br)CCO + C = CC(Br)c1nc(CBr)nn1C#N + CCO	0.171	0.062
N#Cn1nccc1CCCn1nnnc1NN + ClCl = N#Cn1nc(Cl)cc1CCCn1nnnc1NN + Cl	-1.134	-1.123
N#Cn1nccc1CCCn1nnnc1NN + O = NNc1nnnn1CCCc1ccnn1C(N)=O	-1.645	-1.160
N#Cn1nccc1CCCn1nnnc1NN + C = CCCn1nnnc1NN + Cc1ccnn1C#N	0.199	-0.006
N#Cn1nccc1CCCn1nnnc1NN + O[N+](=O)[O-] = N#Cn1nc([N+](=O)[O-])cc1CCCn1nnnc1NN + O	-0.958	-0.902
N#Cn1nccc1CCCn1nnnc1NN + ClCl = N#Cn1ncc(Cl)c1CCCn1nnnc1NN + Cl	-1.085	-1.058
N#Cn1nccc1CCCn1nnnc1NN + C = CCCc1ccnn1C#N + Cn1nnnc1NN	0.312	0.080
N#Cn1nccc1CCCn1nnnc1NN + O[N+](=O)[O-] = N#Cn1ncc([N+](=O)[O-])c1CCCn1nnnc1NN + O	-0.962	-0.946
N#Cn1nccc1CCCn1nnnc1NN + ClCl = N#Cn1nccc1C(Cl)CCn1nnnc1NN + Cl	-1.139	-1.126
N#Cn1ncnc1Cl + ClCl = N#Cn1nc(Cl)nc1Cl + Cl	-1.092	-1.071
N#Cn1ncnc1Cl + O = NC(=O)n1ncnc1Cl	-1.673	-1.182
N#Cn1ncnc1Cl + O[N+](=O)[O-] = N#Cn1nc([N+](=O)[O-])nc1Cl + O	-0.743	-0.690
N#Cn1ncnn1 + ClCl = N#Cn1nnc(Cl)n1 + Cl	-1.024	-1.004
N#Cn1ncnn1 + O = NC(=O)n1ncnn1	-1.724	-1.241
N#Cn1ncnn1 + O[N+](=O)[O-] = N#Cn1nnc([N+](=O)[O-])n1 + O	-0.608	-0.560
N#Cn1nnc(CCCO)c1Br + ClCl = N#Cn1nnc(CC(Cl)CO)c1Br + Cl	-1.369	-1.325
N#Cn1nnc(CCCO)c1Br + Cl = N#Cn1nnc(CCCO)c1Cl + Br	0.074	0.071
N#Cn1nnc(CCCO)c1Br + ClCl = N#Cn1nnc(CCC(O)Cl)c1Br + Cl	-1.457	-1.428
N#Cn1nnc(CCCO)c1Br + O = NC(=O)n1nnc(CCCO)c1Br	-1.680	-1.179
N#Cn1nnc(CCCO)c1Br + C = CCCc1nnn(C#N)c1Br + CO	0.290	0.170
N#Cn1nnc(CCCO)c1Br = C=CCc1nnn(C#N)c1Br + O	0.462	-0.058
N#Cn1nnc(CCCO)c1Br = N#Cn1nnc(CCC=O)c1Br + [H][H]	0.754	0.360
N#Cn1nnc(O)n1 + O = NC(=O)n1nnc(O)n1	-1.737	-1.251
N#Cn1nncc1Cl + O[N+](=O)[O-] = N#Cn1nnc([N+](=O)[O-])c1Cl + O	-0.791	-0.736
N#Cn1nncc1Cl + ClCl = N#Cn1nnc(Cl)c1Cl + Cl	-1.051	-1.033
N#Cn1nncc1Cl + O = NC(=O)n1nncc1Cl	-1.676	-1.183
N#Cn1nnnc1Br + O = NC(=O)n1nnnc1Br	-1.728	-1.232
N#Cn1nnnc1Br + Cl = N#Cn1nnnc1Cl + Br	0.056	0.057